Computed conformers (isolated molecules, atoms numbered as in the SMILES, hydrogens last, from a machine-learned potential, ±0.4 kJ/mol)

**CC/C=C\C=N/O**

conformer	shape	relative energy (kJ/mol)
1	C1-C2-C3-C4 -114°; C3-C4-C5-N6 179°; C5-N6-O7-H16 180°	0.00
2	C1-C2-C3-C4 0°; C3-C4-C5-N6 180°; C5-N6-O7-H16 180°	12.72
3	C1-C2-C3-C4 120°; C3-C4-C5-N6 -56°; C5-N6-O7-H16 -176°	13.24

**CC/C=C\C=N\O**

conformer	shape	relative energy (kJ/mol)
1	C1-C2-C3-C4 -112°; C3-C4-C5-N6 179°; C5-N6-O7-H16 180°	0.00
2	C1-C2-C3-C4 -96°; C3-C4-C5-N6 24°; C5-N6-O7-H16 -178°	10.36
3	C1-C2-C3-C4 143°; C3-C4-C5-N6 25°; C5-N6-O7-H16 -178°	11.54
4	C1-C2-C3-C4 0°; C3-C4-C5-N6 180°; C5-N6-O7-H16 -180°	11.98